# Conformers (calculated, isolated molecules, atoms numbered as in the SMILES, hydrogens last, ±0.004 eV)

## NS(=O)(=O)C(F)(F)c1ccc2ccccc2c1Oc1ccccc1

| conformer | shape | energy above the lowest (eV) |
| --- | --- | --- |
| 1 | H25-N1-S2-O3 47°; N1-S2-C5-F6 -58°; S2-C5-C8-C9 92°; C16-C17-O18-C19 79°; C17-O18-C19-C20 11° | 0.000 |
| 2 | H25-N1-S2-O3 45°; N1-S2-C5-F6 55°; S2-C5-C8-C9 90°; C16-C17-O18-C19 81°; C17-O18-C19-C20 -175° | 0.004 |
| 3 | H25-N1-S2-O3 -41°; N1-S2-C5-F6 156°; S2-C5-C8-C9 -90°; C16-C17-O18-C19 73°; C17-O18-C19-C20 9° | 0.028 |
| 4 | H25-N1-S2-O3 44°; N1-S2-C5-F6 57°; S2-C5-C8-C9 95°; C16-C17-O18-C19 81°; C17-O18-C19-C20 -177° | 0.095 |

## O=C(COP(=O)(O)O)OCC1CC1

| conformer | shape | energy above the lowest (eV) |
| --- | --- | --- |
| 1 | O1-C2-C3-O4 14°; C2-C3-O4-P5 -75°; C3-O4-P5-O6 -28°; O4-P5-O7-H16 -48°; O4-P5-O8-H17 103°; hydrogen bond O7-H···O1 1.89 Å | 0.000 |
| 2 | O1-C2-C3-O4 13°; C2-C3-O4-P5 -75°; C3-O4-P5-O6 -28°; O4-P5-O7-H16 105°; O4-P5-O8-H17 -48°; hydrogen bond O8-H···O1 1.89 Å | 0.006 |
| 3 | O1-C2-C3-O4 11°; C2-C3-O4-P5 -74°; C3-O4-P5-O6 -27°; O4-P5-O7-H16 -48°; O4-P5-O8-H17 105°; hydrogen bond O7-H···O1 1.90 Å | 0.013 |
| 4 | O1-C2-C3-O4 -9°; C2-C3-O4-P5 72°; C3-O4-P5-O6 25°; O4-P5-O7-H16 78°; O4-P5-O8-H17 52°; hydrogen bond O8-H···O1 1.92 Å | 0.031 |
| 5 | O1-C2-C3-O4 -10°; C2-C3-O4-P5 73°; C3-O4-P5-O6 142°; O4-P5-O7-H16 37°; O4-P5-O8-H17 134°; hydrogen bond O7-H···O1 1.83 Å | 0.128 |

## N#Cc1ccc(C/C(O)=C/c2ccco2)cc1

| conformer | shape | energy above the lowest (eV) |
| --- | --- | --- |
| 1 | C5-C6-C7-C8 -87°; C6-C7-C8-O9 179°; C7-C8-O9-H22 -180°; C8-C10-C11-C12 -180° | 0.000 |
| 2 | C5-C6-C7-C8 89°; C6-C7-C8-O9 -68°; C7-C8-O9-H22 178°; C8-C10-C11-C12 178° | 0.014 |
| 3 | C5-C6-C7-C8 -79°; C6-C7-C8-O9 -65°; C7-C8-O9-H22 178°; C8-C10-C11-C12 179° | 0.014 |
| 4 | C5-C6-C7-C8 55°; C6-C7-C8-O9 65°; C7-C8-O9-H22 -179°; C8-C10-C11-C12 -179° | 0.019 |

## N#Cc1ccc(C/C(O)=C\c2ccco2)cc1

| conformer | shape | energy above the lowest (eV) |
| --- | --- | --- |
| 1 | C5-C6-C7-C8 95°; C6-C7-C8-O9 77°; C7-C8-O9-H22 -175°; C8-C10-C11-C12 -178° | 0.000 |
| 2 | C5-C6-C7-C8 96°; C6-C7-C8-O9 75°; C7-C8-O9-H22 -175°; C8-C10-C11-C12 -174° | 0.000 |
| 3 | C5-C6-C7-C8 80°; C6-C7-C8-O9 74°; C7-C8-O9-H22 -175°; C8-C10-C11-C12 -174° | 0.000 |
| 4 | C5-C6-C7-C8 -63°; C6-C7-C8-O9 85°; C7-C8-O9-H22 -176°; C8-C10-C11-C12 -175° | 0.016 |
| 5 | C5-C6-C7-C8 -35°; C6-C7-C8-O9 86°; C7-C8-O9-H22 180°; C8-C10-C11-C12 29° | 0.030 |

## O=NO[C@@H]1CCC[C@@H](Cc2ccccc2)C1

| conformer | shape | energy above the lowest (eV) |
| --- | --- | --- |
| 1 | O1-N2-O3-C4 177°; N2-O3-C4-C5 -90°; C7-C8-C9-C10 -64°; C8-C9-C10-C11 107°; O3 on C4 axial; C9 on C8 equatorial | 0.000 |
| 2 | O1-N2-O3-C4 178°; N2-O3-C4-C5 -89°; C7-C8-C9-C10 -175°; C8-C9-C10-C11 71°; O3 on C4 axial; C9 on C8 equatorial | 0.001 |
| 3 | O1-N2-O3-C4 -178°; N2-O3-C4-C5 -151°; C7-C8-C9-C10 63°; C8-C9-C10-C11 -88°; O3 on C4 axial; C9 on C8 equatorial | 0.021 |
| 4 | O1-N2-O3-C4 -177°; N2-O3-C4-C5 -145°; C7-C8-C9-C10 -175°; C8-C9-C10-C11 74°; O3 on C4 equatorial; C9 on C8 axial | 0.045 |

## FC(F)(F)c1ccc(CC#C[SiH3])cc1

| conformer | shape | energy above the lowest (eV) |
| --- | --- | --- |
| 1 | F1-C2-C5-C6 -152°; C7-C8-C9-C10 60° | 0.000 |
| 2 | F1-C2-C5-C6 89°; C7-C8-C9-C10 89° | 0.006 |
| 3 | F1-C2-C5-C6 151°; C7-C8-C9-C10 89° | 0.007 |
| 4 | F1-C2-C5-C6 127°; C7-C8-C9-C10 -89° | 0.007 |